**Heats of reaction, calculated (isolated molecules, 298.15 K, from a machine-learned potential, ±0.6 kcal/mol)**

{"reaction": "C[SiH2]CN + chlorine (ClCl) ⇌ NC[SiH2]CCl + hydrogen chloride (Cl)", "type": "chlorination of a saturated carbon", "delta_h_kcal_per_mol": -24.9}
{"reaction": "C[SiH2]CN + chlorine (ClCl) ⇌ C[SiH2]C(N)Cl + hydrogen chloride (Cl)", "type": "chlorination of a saturated carbon", "delta_h_kcal_per_mol": -35.0}
{"reaction": "C[Si](C)(C)C=CO + hydrogen bromide (Br) ⇌ C[Si](C)(C)CC(O)Br", "type": "addition of hydrogen bromide to the C=C bond", "delta_h_kcal_per_mol": -14.8}
{"reaction": "C[Si](C)(C)C=CO + hydrogen chloride (Cl) ⇌ C[Si](C)(C)CC(O)Cl", "type": "addition of hydrogen chloride to the C=C bond", "delta_h_kcal_per_mol": -13.4}
{"reaction": "C[Si](C)(C)C=CO + hydrogen chloride (Cl) ⇌ C[Si](C)(C)C(Cl)CO", "type": "addition of hydrogen chloride to the C=C bond", "delta_h_kcal_per_mol": -8.7}
{"reaction": "C[Si](C)(C)C=CO + water (O) ⇌ C[Si](C)(C)CC(O)O", "type": "addition of water to the C=C bond", "delta_h_kcal_per_mol": -13.3}
{"reaction": "C1CC2CSCC2CN1 + chlorine (ClCl) ⇌ ClC12CCNCC1CSC2 + hydrogen chloride (Cl)", "type": "chlorination of a saturated carbon", "delta_h_kcal_per_mol": -32.9}
{"reaction": "C1CC2CSCC2CN1 + chlorine (ClCl) ⇌ ClC1SCC2CCNCC21 + hydrogen chloride (Cl)", "type": "chlorination of a saturated carbon", "delta_h_kcal_per_mol": -29.1}
{"reaction": "C1CC2CSCC2CN1 + hydrogen peroxide (OO) ⇌ O=S1CC2CCNCC2C1 + water (O)", "type": "oxidation of the sulfur atom with hydrogen peroxide", "delta_h_kcal_per_mol": -51.2}
{"reaction": "CC(C)(C)COB(O)O + chlorine (ClCl) ⇌ CC(C)(CCl)COB(O)O + hydrogen chloride (Cl)", "type": "chlorination of a saturated carbon", "delta_h_kcal_per_mol": -28.9}
{"reaction": "CC(C)(C)COB(O)O + chlorine (ClCl) ⇌ CC(C)(C)C(Cl)OB(O)O + hydrogen chloride (Cl)", "type": "chlorination of a saturated carbon", "delta_h_kcal_per_mol": -32.2}
{"reaction": "CC(C)(C)COB(O)O + methane (C) ⇌ isobutane (CC(C)C) + CCOB(O)O", "type": "exchange of groups with methane", "delta_h_kcal_per_mol": 5.4}
{"reaction": "N#Cc1cnoc1C=O + hydrogen ([H][H]) ⇌ N#Cc1cnoc1CO", "type": "hydrogenation of the C=O bond", "delta_h_kcal_per_mol": -21.0}
{"reaction": "N#Cc1cnoc1C=O + water (O) ⇌ NC(=O)c1cnoc1C=O", "type": "addition of water to the C≡N bond", "delta_h_kcal_per_mol": -25.0}
{"reaction": "N#Cc1cnoc1C=O + hydroxylamine (NO) ⇌ N#Cc1cnoc1C=NO + water (O)", "type": "oxime formation", "delta_h_kcal_per_mol": -17.1}
{"reaction": "N#Cc1cnoc1C=O + methanol (CO) ⇌ COC(O)c1oncc1C#N", "type": "addition of methanol to the carbonyl group", "delta_h_kcal_per_mol": -13.1}
{"reaction": "CSC=C(C)CC(C)=O + hydrogen chloride (Cl) ⇌ CSC(Cl)C(C)CC(C)=O", "type": "addition of hydrogen chloride to the C=C bond", "delta_h_kcal_per_mol": -11.8}
{"reaction": "CSC=C(C)CC(C)=O + methylamine (CN) ⇌ CN=C(C)CC(C)=CSC + water (O)", "type": "imine formation with methylamine", "delta_h_kcal_per_mol": -0.1}
{"reaction": "CSC=C(C)CC(C)=O + hydroxylamine (NO) ⇌ CSC=C(C)CC(C)=NO + water (O)", "type": "oxime formation", "delta_h_kcal_per_mol": -10.7}
{"reaction": "CSC=C(C)CC(C)=O + hydrogen chloride (Cl) ⇌ CSCC(C)(Cl)CC(C)=O", "type": "addition of hydrogen chloride to the C=C bond", "delta_h_kcal_per_mol": -13.2}